## Deprotonation enthalpies (computed, gas phase, 298.15 K, from a machine-learned potential, ±0.02 eV)

### C#CCNC(=O)Nc1ccc(F)cc1

| ion formed | atom | deprotonation enthalpy (eV) |
| --- | --- | --- |
| C#CCNC(=O)[N-]c1ccc(F)cc1 | N | 14.781 |
| C#CC[N-]C(=O)Nc1ccc(F)cc1 | N | 14.900 |
| [C-]#CCNC(=O)Nc1ccc(F)cc1 | C | 15.482 |

### CC(=O)Oc1ccc(S)cn1

| ion formed | atom | deprotonation enthalpy (eV) |
| --- | --- | --- |
| CC(=O)Oc1ccc([S-])cn1 | S | 14.284 |
| [CH2-]C(=O)Oc1ccc(S)cn1 | C | 15.417 |

### COCN(C)C(=O)CC#N

| ion formed | atom | deprotonation enthalpy (eV) |
| --- | --- | --- |
| COCN(C)C(=O)[CH-]C#N | C | 14.802 |

### O=C(Cc1ccncc1)C(=O)Cc1cccs1

| ion formed | atom | deprotonation enthalpy (eV) |
| --- | --- | --- |
| O=C([CH-]c1ccncc1)C(=O)Cc1cccs1 | C | 14.318 |
| O=C([CH-]c1cccs1)C(=O)Cc1ccncc1 | C | 14.384 |

### C#Cc1ccc(C#C)c(F)c1

| ion formed | atom | deprotonation enthalpy (eV) |
| --- | --- | --- |
| [C-]#Cc1ccc(C#C)c(F)c1 | C | 15.758 |
| [C-]#Cc1ccc(C#C)cc1F | C | 15.816 |

### C#Cn1nnnc1C#CC(O)Br

| ion formed | atom | deprotonation enthalpy (eV) |
| --- | --- | --- |
| [C-]#Cn1nnnc1C#CC(O)Br | C | 15.057 |